# Conformers of C=C[C@@H](CO)OC/C=C\CN (calculated, gas phase, atoms numbered as in the SMILES, hydrogens last, ±0.4 kJ/mol)

| conformer | shape | relative energy (kJ/mol) |
| --- | --- | --- |
| 1 | C1-C2-C3-C4 125°; C2-C3-C4-O5 53°; C3-C4-O5-H18 53°; C2-C3-O6-C7 46°; C3-O6-C7-C8 -91°; hydrogen bond O5-H···N11 1.96 Å | 0.0 |
| 2 | C1-C2-C3-C4 119°; C2-C3-C4-O5 178°; C3-C4-O5-H18 -49°; C2-C3-O6-C7 75°; C3-O6-C7-C8 -179°; hydrogen bond O5-H···O6 2.23 Å | 2.8 |
| 3 | C1-C2-C3-C4 6°; C2-C3-C4-O5 179°; C3-C4-O5-H18 -60°; C2-C3-O6-C7 -67°; C3-O6-C7-C8 179°; hydrogen bond O5-H···N11 1.97 Å | 4.8 |
| 4 | C1-C2-C3-C4 119°; C2-C3-C4-O5 178°; C3-C4-O5-H18 -50°; C2-C3-O6-C7 74°; C3-O6-C7-C8 180°; hydrogen bond O5-H···O6 2.23 Å | 4.9 |
| 5 | C1-C2-C3-C4 -110°; C2-C3-C4-O5 -178°; C3-C4-O5-H18 -58°; C2-C3-O6-C7 107°; C3-O6-C7-C8 -65° | 9.0 |